Vibrations, calculated (gas phase, harmonic)

O=[N+]([O-])c1ccc(/C=C/C=C\C=C/C(F)F)cc1, C13H11F2NO2

Vibrational wavenumbers, cm⁻¹: 15, 20, 26, 37, 56, 64, 122, 138, 148, 164, 239, 248, 279, 312, 368, 404, 417, 419, 458, 501, 513, 538, 565, 602, 642, 670, 697, 728, 755, 775, 816, 843, 844, 856, 880, 893, 960, 975, 985, 995, 998, 1012, 1032, 1085, 1091, 1123, 1134, 1144, 1179, 1201, 1234, 1254, 1279, 1298, 1327, 1345, 1350, 1370, 1374, 1384, 1429, 1443, 1488, 1534, 1581, 1618, 1644, 1648, 1672, 1694, 3128, 3147, 3158, 3173, 3185, 3189, 3192, 3198, 3202, 3234, 3236
Zero-point energy: 135.8 kcal/mol
Entropy at 298.15 K (vibrations below 60 cm^-1 counted as 60): 555.5 J/(mol K)
Rotational constants (GHz): 1.474, 0.094, 0.090

COC(=O)[C@@H]1CN1c1ccncc1, C9H10N2O2

Vibrational wavenumbers, cm⁻¹: 28, 48, 76, 116, 148, 164, 210, 249, 291, 334, 390, 411, 484, 509, 574, 674, 694, 724, 752, 812, 843, 862, 867, 929, 950, 974, 1002, 1007, 1037, 1046, 1080, 1102, 1112, 1142, 1158, 1187, 1210, 1216, 1238, 1246, 1266, 1347, 1360, 1444, 1450, 1484, 1497, 1504, 1508, 1533, 1614, 1641, 1811, 3068, 3124, 3152, 3173, 3174, 3177, 3184, 3198, 3202, 3234
Zero-point energy: 114.4 kcal/mol
Entropy at 298.15 K (vibrations below 60 cm^-1 counted as 60): 450.1 J/(mol K)
Rotational constants (GHz): 2.172, 0.394, 0.348

CC(=O)OC[C@@H](C#N)N(C)C, C7H12N2O2

Vibrational wavenumbers, cm⁻¹: 48, 62, 71, 95, 116, 134, 183, 221, 245, 260, 325, 349, 364, 404, 430, 515, 556, 602, 610, 658, 791, 863, 949, 987, 1007, 1070, 1070, 1084, 1105, 1126, 1143, 1198, 1230, 1268, 1291, 1305, 1337, 1394, 1404, 1423, 1450, 1477, 1480, 1488, 1494, 1501, 1508, 1518, 1524, 1811, 2276, 2970, 2981, 3067, 3068, 3085, 3094, 3105, 3132, 3143, 3153, 3160, 3184
Zero-point energy: 120.0 kcal/mol
Entropy at 298.15 K (vibrations below 60 cm^-1 counted as 60): 463.9 J/(mol K)
Rotational constants (GHz): 1.865, 0.698, 0.627